Geometry and vibrations (computed, isolated molecules, Å, at the energy minimum)

CS(=O)(=O)c1cnc(F)cn1, C5H5FN2O2S:

Vibrational wavenumbers, cm⁻¹: 48, 83, 155, 195, 213, 272, 309, 347, 408, 433, 459, 503, 534, 566, 637, 672, 772, 796, 881, 928, 972, 976, 982, 1040, 1151, 1200, 1227, 1291, 1314, 1350, 1370, 1388, 1457, 1465, 1493, 1596, 1617, 3064, 3170, 3184, 3210, 3223
Zero-point energy: 67.1 kcal/mol
Entropy at 298.15 K (vibrations below 60 cm^-1 counted as 60): 407.8 J/(mol K)
Rotational constants (GHz): 2.636, 0.575, 0.526

16
CS(=O)(=O)c1cnc(F)cn1
C 0.347 -1.330 2.101
S -0.127 0.327 1.740
O 0.905 1.201 2.203
O -1.487 0.527 2.143
C -0.123 0.363 -0.039
C -1.230 0.829 -0.726
N -1.213 0.929 -2.064
C -0.107 0.549 -2.640
F -0.054 0.639 -3.960
C 1.012 0.052 -1.965
N 0.998 -0.034 -0.646
H 1.317 -1.519 1.650
H 0.409 -1.384 3.186
H -0.413 -2.008 1.725
H -2.130 1.122 -0.206
H 1.895 -0.264 -2.502

CC[C@@H]1CC[C@@H](OCc2cnc(SCNC)c(O)c2)[C@@H](F)[C@@H](O)N1, C16H26FN3O3S:

Vibrational wavenumbers, cm⁻¹: 3, 13, 30, 39, 60, 68, 86, 96, 104, 105, 115, 140, 158, 178, 198, 206, 210, 229, 255, 256, 265, 303, 322, 332, 340, 351, 369, 377, 388, 394, 412, 452, 459, 477, 504, 524, 559, 580, 590, 604, 637, 684, 700, 706, 750, 752, 769, 789, 812, 871, 879, 895, 910, 912, 923, 933, 949, 956, 963, 990, 1003, 1014, 1026, 1043, 1049, 1068, 1082, 1096, 1103, 1130, 1140, 1147, 1149, 1163, 1169, 1180, 1192, 1206, 1223, 1237, 1256, 1264, 1270, 1278, 1292, 1293, 1316, 1322, 1323, 1335, 1348, 1370, 1375, 1380, 1393, 1401, 1412, 1416, 1422, 1426, 1428, 1431, 1452, 1459, 1464, 1480, 1480, 1492, 1501, 1506, 1508, 1510, 1517, 1525, 1530, 1531, 1599, 1652, 2987, 3003, 3005, 3008, 3025, 3030, 3039, 3040, 3052, 3072, 3072, 3080, 3081, 3096, 3105, 3106, 3111, 3112, 3119, 3146, 3168, 3179, 3212, 3516, 3559, 3817
Zero-point energy: 266.0 kcal/mol
Entropy at 298.15 K (vibrations below 60 cm^-1 counted as 60): 697.1 J/(mol K)
Rotational constants (GHz): 0.795, 0.062, 0.061

50
CC[C@@H]1CC[C@@H](OCc2cnc(SCNC)c(O)c2)[C@@H](F)[C@@H](O)N1
C -3.583 -6.088 1.405
C -2.236 -5.804 0.754
C -1.857 -4.328 0.756
C -0.636 -4.084 -0.126
C -0.276 -2.616 -0.348
C -0.130 -1.787 0.927
O 0.600 -0.586 0.705
C 0.011 0.332 -0.194
C 0.921 1.517 -0.345
C 2.283 1.442 -0.065
N 3.111 2.472 -0.236
C 2.628 3.630 -0.684
S 3.833 4.936 -0.707
C 3.671 5.644 -2.361
N 2.578 6.606 -2.464
C 2.869 7.872 -1.796
C 1.266 3.816 -0.983
O 0.709 4.966 -1.393
C 0.420 2.724 -0.806
C -1.463 -1.500 1.610
F -2.467 -1.294 0.645
C -1.933 -2.602 2.559
O -3.319 -2.447 2.816
N -1.540 -3.913 2.128
H -3.796 -7.155 1.410
H -3.625 -5.738 2.437
H -4.385 -5.587 0.862
H -2.253 -6.155 -0.278
H -1.441 -6.361 1.260
H -2.709 -3.760 0.360
H 0.205 -4.605 0.338
H -0.804 -4.539 -1.104
H 0.681 -2.559 -0.868
H -1.025 -2.160 -0.994
H 0.481 -2.334 1.645
H -0.144 -0.134 -1.173
H -0.967 0.666 0.166
H 2.716 0.530 0.316
H 4.646 6.101 -2.559
H 3.509 4.840 -3.076
H 2.380 6.772 -3.443
H 2.033 8.552 -1.934
H 3.782 8.343 -2.173
H 2.990 7.685 -0.731
H 1.379 5.627 -1.705
H -0.633 2.854 -1.021
H -1.394 -0.565 2.165
H -1.449 -2.429 3.521
H -3.747 -2.211 1.988
H -1.892 -4.583 2.796

CC[C@@H]1CC[C@@H](OCc2cnc(SCNC)c(O)c2)[C@H](F)[C@@H](O)N1, C16H26FN3O3S:

Vibrational wavenumbers, cm⁻¹: 4, 11, 17, 25, 42, 50, 62, 75, 101, 116, 128, 147, 154, 168, 197, 214, 220, 237, 243, 251, 270, 295, 301, 317, 325, 331, 356, 376, 395, 408, 440, 445, 455, 476, 493, 500, 509, 528, 544, 579, 584, 621, 633, 643, 695, 725, 751, 769, 771, 778, 845, 862, 893, 911, 927, 941, 965, 974, 989, 996, 1017, 1030, 1042, 1065, 1074, 1074, 1087, 1107, 1111, 1134, 1142, 1147, 1156, 1167, 1171, 1187, 1191, 1201, 1224, 1232, 1245, 1257, 1268, 1279, 1290, 1305, 1312, 1317, 1322, 1324, 1341, 1345, 1346, 1361, 1386, 1393, 1394, 1407, 1412, 1421, 1435, 1448, 1452, 1454, 1472, 1482, 1494, 1496, 1499, 1505, 1509, 1509, 1510, 1518, 1523, 1530, 1610, 1653, 2982, 2998, 3002, 3004, 3015, 3020, 3036, 3037, 3039, 3075, 3078, 3080, 3081, 3081, 3084, 3094, 3112, 3122, 3131, 3162, 3178, 3190, 3548, 3549, 3698, 3823
Zero-point energy: 265.4 kcal/mol
Entropy at 298.15 K (vibrations below 60 cm^-1 counted as 60): 707.4 J/(mol K)
Rotational constants (GHz): 0.478, 0.073, 0.073

50
CC[C@@H]1CC[C@@H](OCc2cnc(SCNC)c(O)c2)[C@H](F)[C@@H](O)N1
C -6.037 1.437 -2.055
C -5.220 0.333 -2.712
C -3.901 0.024 -2.009
C -2.931 1.201 -2.068
C -1.701 1.080 -1.176
C -0.843 -0.168 -1.341
O 0.334 0.068 -0.588
C 1.507 -0.500 -1.158
C 2.607 -0.399 -0.148
C 2.565 -1.185 1.002
N 3.501 -1.145 1.951
C 4.527 -0.308 1.790
S 5.793 -0.236 3.014
C 4.768 -0.620 4.526
N 3.612 0.172 4.743
C 3.836 1.603 4.833
C 4.640 0.545 0.684
O 5.659 1.427 0.550
C 3.664 0.487 -0.299
C -1.550 -1.409 -0.802
F -0.606 -2.390 -0.506
C -2.539 -2.050 -1.773
O -3.384 -2.842 -0.968
N -3.324 -1.180 -2.607
H -6.203 1.220 -0.999
H -7.012 1.528 -2.531
H -5.550 2.408 -2.124
H -5.010 0.590 -3.755
H -5.798 -0.591 -2.732
H -4.124 -0.220 -0.965
H -2.623 1.322 -3.113
H -3.447 2.121 -1.793
H -1.046 1.932 -1.356
H -1.998 1.136 -0.125
H -0.581 -0.312 -2.399
H 1.329 -1.545 -1.417
H 1.777 0.045 -2.069
H 1.740 -1.867 1.163
H 5.486 -0.495 5.335
H 4.488 -1.664 4.433
H 2.914 -0.053 4.047
H 4.521 1.807 5.656
H 2.892 2.097 5.047
H 4.264 2.034 3.921
H 6.156 1.435 1.381
H 3.736 1.142 -1.157
H -2.046 -1.167 0.139
H -1.941 -2.676 -2.445
H -4.055 -3.202 -1.554
H -2.847 -0.970 -3.473